**Computed electron affinities of radicals (gas phase, 298.15 K, ±3 kJ/mol)**

radical	anion	electron affinity (kJ/mol)
[CH2]C(=O)C1NCCCC1C(C(=O)C1CC1)[N+](=O)[O-]	[CH2-]C(=O)C1NCCCC1C(C(=O)C1CC1)[N+](=O)[O-]	245
CC(=O)C1[N]CCCC1C(C(=O)C1CC1)[N+](=O)[O-]	CC(=O)C1[N-]CCCC1C(C(=O)C1CC1)[N+](=O)[O-]	169
CC(=O)C1NCCCC1C(C(=O)[C]1CC1)[N+](=O)[O-]	CC(=O)C1NCCCC1C(C(=O)[C-]1CC1)[N+](=O)[O-]	236
[CH2]C(=O)N1CCOC([N+](=O)[O-])C1	[CH2-]C(=O)N1CCOC([N+](=O)[O-])C1	198
COP(=O)(OC)O[CH]C(=O)OCC(N)=O	COP(=O)(OC)O[CH-]C(=O)OCC(N)=O	229
COP(=O)(OC)OCC(=O)O[CH]C(N)=O	COP(=O)(OC)OCC(=O)O[CH-]C(N)=O	175
COP(=O)(OC)OCC(=O)OCC([NH])=O	COP(=O)(OC)OCC(=O)OCC([NH-])=O	321